Calculated isomers (isolated molecules, 298.15 K)

C13H27N3O2S (±1.2 kJ/mol)

isomer: relative enthalpy (kJ/mol)
N[C@H]1CCC[C@H](C[C@H]2[C@@H](S(N)(=O)=O)CCC[C@H]2N)C1: 0
N[C@H]1CCC[C@H](C[C@@H]2[C@H](N)CCC[C@H]2S(N)(=O)=O)C1: 4
N[C@H]1CCC[C@H](C[C@H]2[C@@H](N)CCC[C@H]2S(N)(=O)=O)C1: 8

C10H8F4O (±3 kJ/mol)

O=C(CF)Cc1ccc(C(F)(F)F)cc1: 0
O[C@H](/C=C/c1ccc(F)cc1)C(F)(F)F: 38
F/C=C\OCc1ccc(C(F)(F)F)cc1: 106

C7H11NO3 (±0.9 kJ/mol)

CO/C(CC=O)=N/CC(C)=O: 0
CO/C(CC=O)=N\CC(C)=O: 17

C13H19BrF3NS (±1.2 kJ/mol)

FC(F)(F)[C@]12CC[C@H](C[C@@H]3CCCCCN3)[C@@]1(Br)S2: 0
FC(F)(F)[C@]12CC[C@H](C[C@H]3CCCCCN3)[C@@]1(Br)S2: 6

C10H13NO (±0.9 kJ/mol)

Cc1ccc([C@H]2O[C@@H]2CN)cc1: 0
Cc1ccc([C@H]2O[C@H]2CN)cc1: 5

C7H12O2 (±0.8 kJ/mol)

CC(C)C(=O)/C=C/CO: 0
CC(C)C(=O)/C=C\CO: 0

C13H17F (±1 kJ/mol)

CC(C)(C)/C=C/c1cccc(CF)c1: 0
CC(C)(C)/C=C\c1cccc(CF)c1: 24

C5H8F3O2P (±2 kJ/mol)

CP(C)CC(=O)OC(F)(F)F: 0
CP(C)[C@H]1O[C@@H]1OC(F)(F)F: 160